**Calculated reaction enthalpies from bond strengths (gas phase, 298.15 K, bond dissociation enthalpies in kJ/mol, ±2 kJ/mol)**

C=CCNCC + BrBr -> CBr + C=CCNCBr; broken C-C in C=CCNCC 345.3, Br-Br in BrBr 192.5; formed C-Br in CBr 293.5, C-Br in C=CCNCBr 289.6; ΔH 537.8 - 583.1 = -45.3 kJ/mol

OOCC=COc1ccccc1 + O -> OO + OCC=COc1ccccc1; broken O-O in OOCC=COc1ccccc1 188.3, O-H in O 496.4; formed O-O in OO 209.5, O-H in OCC=COc1ccccc1 441.1; ΔH 684.7 - 650.6 = 34.1 kJ/mol

CCC=NC(=O)CNC(C)=O + C -> CC(=O)CNC(C)=O + CCC=N; broken C-N in CCC=NC(=O)CNC(C)=O 331.8, C-H in C 438.0; formed C-C in CC(=O)CNC(C)=O 365.6, N-H in CCC=N 373.2; ΔH 769.8 - 738.8 = 31.0 kJ/mol

NC(=O)C1C(=O)OCC1CCl + CCl -> CC(N)=O + O=C1OCC(CCl)C1Cl; broken C-C in NC(=O)C1C(=O)OCC1CCl 362.6, C-Cl in CCl 349.7; formed C-C in CC(N)=O 366.9, C-Cl in O=C1OCC(CCl)C1Cl 319.5; ΔH 712.3 - 686.4 = 25.9 kJ/mol